## Calculated bond dissociation enthalpies of CC(Cl)Cc1ccco1 (isolated molecules, 298.15 K, ±0.5 kcal/mol)

bond: radicals formed; bond dissociation enthalpy (kcal/mol)
C-C: [CH3] + Cl[CH]Cc1ccco1; 90.0
C-Cl: C[CH]Cc1ccco1 + [Cl]; 86.1
C-C: C[CH]Cl + [CH2]c1ccco1; 73.2
C-C: [CH2]C(C)Cl + [c]1ccco1; 112.1
C-H: [CH2]C(Cl)Cc1ccco1 + [H]; 102.2
C-H: C[C](Cl)Cc1ccco1 + [H]; 97.0
C-H: CC(Cl)[CH]c1ccco1 + [H]; 85.5
C-H: CC(Cl)Cc1[c]cco1 + [H]; 120.0
C-H: CC(Cl)Cc1c[c]co1 + [H]; 119.9
C-H: CC(Cl)Cc1cc[c]o1 + [H]; 119.9